Relaxed molecules: calculated positions (bohr); atoms in the order of the SMILES, hydrogens last

**CC#C/C=N\OC(=O)C[Si](C)(C)C**

Double bonds: C4=N5, C7=O8
Triple bond: C2#C3

C1: at (-1.581, 6.906, -3.274)
C2: at (0.075, 6.345, -1.149)
C3: at (1.438, 5.813, 0.605)
C4: at (3.004, 5.233, 2.712)
N5: at (3.867, 3.048, 3.316)
O6: at (3.111, 1.258, 1.516)
C7: at (3.562, -1.198, 2.293)
O8: at (4.319, -1.757, 4.342)
C9: at (2.801, -2.944, 0.220)
Si10: at (-0.766, -3.230, -0.063)
C11: at (-1.443, -6.240, -1.769)
C12: at (-2.013, -0.486, -1.887)
C13: at (-2.140, -3.289, 3.178)
H14: at (-1.263, 5.568, -4.802)
H15: at (-1.247, 8.807, -3.980)
H16: at (-3.549, 6.767, -2.694)
H17: at (3.553, 6.726, 3.994)
H18: at (3.540, -2.273, -1.583)
H19: at (3.601, -4.792, 0.640)
H20: at (-3.473, -6.484, -2.040)
H21: at (-0.748, -7.867, -0.714)
H22: at (-0.554, -6.262, -3.630)
H23: at (-4.067, -0.585, -2.042)
H24: at (-1.510, 1.288, -0.969)
H25: at (-1.234, -0.454, -3.798)
H26: at (-4.184, -3.549, 3.104)
H27: at (-1.763, -1.524, 4.174)
H28: at (-1.339, -4.819, 4.301)

**CN(C)[C@@H]1C(=O)N[C@H]1CCl**

Double bond: C5=O6

C1: at (0.791, 0.030, -4.588)
N2: at (-0.659, 0.460, -2.283)
C3: at (-1.174, 3.138, -1.967)
C4: at (0.698, -0.494, -0.126)
C5: at (0.934, -3.403, 0.002)
O6: at (1.809, -5.023, -1.326)
N7: at (-0.296, -3.458, 2.271)
C8: at (-0.875, -0.760, 2.340)
C9: at (0.131, 0.605, 4.624)
Cl10: at (-1.485, -0.433, 7.402)
H11: at (-0.313, 0.668, -6.200)
H12: at (1.192, -1.973, -4.791)
H13: at (2.592, 1.071, -4.571)
H14: at (-2.231, 3.825, -3.592)
H15: at (-2.313, 3.449, -0.282)
H16: at (0.573, 4.257, -1.798)
H17: at (2.524, 0.464, 0.183)
H18: at (-0.985, -4.909, 3.289)
H19: at (-2.869, -0.351, 2.037)
H20: at (2.123, 0.199, 4.905)
H21: at (-0.163, 2.632, 4.471)

**C=C(C)/C=C/C=C\C(=O)O**

Double bonds: C1=C2, C4=C5, C6=C7, C8=O9

C1: at (-5.093, -3.884, -1.690)
C2: at (-3.529, -1.902, -1.437)
C3: at (-4.068, 0.600, -2.652)
C4: at (-1.233, -2.183, 0.049)
C5: at (0.493, -0.350, 0.447)
C6: at (2.717, -0.848, 1.951)
C7: at (4.617, 0.755, 2.508)
C8: at (4.768, 3.390, 1.644)
O9: at (3.276, 4.513, 0.329)
O10: at (6.892, 4.507, 2.523)
H11: at (-4.674, -5.675, -0.801)
H12: at (-6.814, -3.751, -2.783)
H13: at (-5.829, 0.528, -3.709)
H14: at (-4.213, 2.091, -1.237)
H15: at (-2.551, 1.134, -3.940)
H16: at (-0.916, -4.033, 0.882)
H17: at (0.264, 1.517, -0.340)
H18: at (2.861, -2.746, 2.713)
H19: at (6.173, 0.115, 3.662)
H20: at (6.860, 6.212, 1.879)

**O=C1C=CC[C@@H](c2ccco2)C1**

Double bonds: O1=C2, C3=C4
Aromatic bonds: C7:C8, C7:O11, C8:C9, C9:C10, C10:O11

O1: at (0.146, -5.663, 1.472)
C2: at (-0.801, -3.862, 0.402)
C3: at (-3.120, -2.646, 1.349)
C4: at (-4.066, -0.567, 0.259)
C5: at (-2.847, 0.736, -1.938)
C6: at (-0.043, 0.055, -2.205)
C7: at (1.524, 1.349, -0.251)
C8: at (3.159, 0.529, 1.547)
C9: at (4.064, 2.743, 2.823)
C10: at (2.907, 4.727, 1.703)
O11: at (1.347, 3.922, -0.179)
C12: at (0.290, -2.803, -2.020)
H13: at (-4.011, -3.523, 2.966)
H14: at (-5.799, 0.243, 0.988)
H15: at (-3.058, 2.776, -1.744)
H16: at (-3.843, 0.209, -3.672)
H17: at (0.601, 0.691, -4.061)
H18: at (3.651, -1.405, 1.938)
H19: at (5.383, 2.829, 4.365)
H20: at (2.978, 6.734, 1.997)
H21: at (2.262, -3.371, -2.155)
H22: at (-0.730, -3.699, -3.580)